# Conformers (calculated, isolated molecules, atoms numbered as in the SMILES, hydrogens last, from a machine-learned potential, ±0.4 kJ/mol)

## COC(=O)C[C@@H](C)OC(=O)CC(=O)O

conformer: shape, energy above the lowest (kJ/mol)
1: C1-O2-C3-O4 0°; O2-C3-C5-C6 169°; C3-C5-C6-C7 176°; C5-C6-O8-C9 148°; C6-O8-C9-O10 6°; hydrogen bond O14-H···O10 1.76 Å, 0.0
2: C1-O2-C3-O4 2°; O2-C3-C5-C6 121°; C3-C5-C6-C7 175°; C5-C6-O8-C9 150°; C6-O8-C9-O10 5°, 4.6
3: C1-O2-C3-O4 -3°; O2-C3-C5-C6 -153°; C3-C5-C6-C7 -68°; C5-C6-O8-C9 74°; C6-O8-C9-O10 6°, 6.2
4: C1-O2-C3-O4 1°; O2-C3-C5-C6 -175°; C3-C5-C6-C7 71°; C5-C6-O8-C9 81°; C6-O8-C9-O10 -6°, 6.5
5: C1-O2-C3-O4 1°; O2-C3-C5-C6 -166°; C3-C5-C6-C7 70°; C5-C6-O8-C9 159°; C6-O8-C9-O10 -6°, 6.8

## CCOc1nncc(C#C[Si](C)(C)C)n1

1: C1-C2-O3-C4 180°; C2-O3-C4-N5 0°, 0.0
2: C1-C2-O3-C4 -81°; C2-O3-C4-N5 -2°, 1.8
3: C1-C2-O3-C4 -80°; C2-O3-C4-N5 -1°, 1.8
4: C1-C2-O3-C4 -180°; C2-O3-C4-N5 180°, 3.0
5: C1-C2-O3-C4 80°; C2-O3-C4-N5 -178°, 4.6

## N[C@@](O)(C[N+](=O)[O-])c1ccc(Cl)cc1

1: H15-N1-C2-O3 63°; N1-C2-O3-H17 66°; N1-C2-C4-N5 -57°; C2-C4-N5-O6 152°; N1-C2-C8-C9 142°; hydrogen bond O3-H···O7 2.04 Å, 0.0
2: H15-N1-C2-O3 72°; N1-C2-O3-H17 160°; N1-C2-C4-N5 174°; C2-C4-N5-O6 50°; N1-C2-C8-C9 -50°; hydrogen bond O3-H···O6 1.94 Å, 3.7
3: H15-N1-C2-O3 85°; N1-C2-O3-H17 25°; N1-C2-C4-N5 73°; C2-C4-N5-O6 114°; N1-C2-C8-C9 145°; hydrogen bond N1-H···O7 2.15 Å, 9.0
4: H15-N1-C2-O3 149°; N1-C2-O3-H17 -25°; N1-C2-C4-N5 -63°; C2-C4-N5-O6 64°; N1-C2-C8-C9 126°; hydrogen bond N1-H···O6 2.11 Å, 12.4

## C=C[C@@H](CO)N/C=C/Cl

1: C1-C2-C3-C4 113°; C2-C3-C4-O5 -177°; C3-C4-O5-H16 -41°; C2-C3-N6-C7 70°; C3-N6-C7-C8 12°, 0.0
2: C1-C2-C3-C4 129°; C2-C3-C4-O5 63°; C3-C4-O5-H16 52°; C2-C3-N6-C7 154°; C3-N6-C7-C8 13°, 1.1
3: C1-C2-C3-C4 115°; C2-C3-C4-O5 178°; C3-C4-O5-H16 -174°; C2-C3-N6-C7 66°; C3-N6-C7-C8 142°, 1.1
4: C1-C2-C3-C4 106°; C2-C3-C4-O5 65°; C3-C4-O5-H16 -78°; C2-C3-N6-C7 63°; C3-N6-C7-C8 13°, 1.2
5: C1-C2-C3-C4 114°; C2-C3-C4-O5 65°; C3-C4-O5-H16 174°; C2-C3-N6-C7 66°; C3-N6-C7-C8 13°, 1.3

## C=C[C@@H](CO)N/C=C\Cl

1: C1-C2-C3-C4 119°; C2-C3-C4-O5 -178°; C3-C4-O5-H16 -45°; C2-C3-N6-C7 74°; C3-N6-C7-C8 -149°, 0.0
2: C1-C2-C3-C4 114°; C2-C3-C4-O5 178°; C3-C4-O5-H16 -170°; C2-C3-N6-C7 63°; C3-N6-C7-C8 152°, 1.9
3: C1-C2-C3-C4 120°; C2-C3-C4-O5 59°; C3-C4-O5-H16 47°; C2-C3-N6-C7 54°; C3-N6-C7-C8 150°, 3.3
4: C1-C2-C3-C4 105°; C2-C3-C4-O5 -66°; C3-C4-O5-H16 56°; C2-C3-N6-C7 61°; C3-N6-C7-C8 153°, 3.9
5: C1-C2-C3-C4 113°; C2-C3-C4-O5 -180°; C3-C4-O5-H16 -40°; C2-C3-N6-C7 -55°; C3-N6-C7-C8 150°, 4.5

## C[C@@H]([C@@H]1[C@@H](S)NC[C@H]1Sc1cnncn1)[C@H](C#N)B(O)O

1: C1-C2-C3-C4 53°; C3-C4-S5-H28 53°; C7-C8-S9-C10 -80°; C8-S9-C10-C11 -177°; C1-C2-C16-C17 -57°, 0.0
2: C1-C2-C3-C4 48°; C3-C4-S5-H28 -175°; C7-C8-S9-C10 -173°; C8-S9-C10-C11 -179°; C1-C2-C16-C17 169°, 10.8
3: C1-C2-C3-C4 -68°; C3-C4-S5-H28 -167°; C7-C8-S9-C10 -164°; C8-S9-C10-C11 170°; C1-C2-C16-C17 75°; hydrogen bond O20-H···N15 1.86 Å, 18.4
4: C1-C2-C3-C4 50°; C3-C4-S5-H28 -173°; C7-C8-S9-C10 -79°; C8-S9-C10-C11 -180°; C1-C2-C16-C17 176°, 23.7
5: C1-C2-C3-C4 58°; C3-C4-S5-H28 66°; C7-C8-S9-C10 179°; C8-S9-C10-C11 90°; C1-C2-C16-C17 -58°, 41.8